Reaction enthalpies from bond strengths, computed (isolated molecules, 298.15 K, bond dissociation enthalpies in kcal/mol, machine-learned potential, ±0.6 kcal/mol):

Clc1ccc(C(c2ccccc2)C2CC2)cc1 + hydrogen bromide, Br -> bromocyclopropane, BrC1CC1 + Clc1ccc(Cc2ccccc2)cc1
Broken: C-C in Clc1ccc(C(c2ccccc2)C2CC2)cc1 81.0, Br-H in hydrogen bromide, Br 87.2
Formed: C-Br in bromocyclopropane, BrC1CC1 77.5, C-H in Clc1ccc(Cc2ccccc2)cc1 82.9
ΔH = 168.2 - 160.4 = 7.8 kcal/mol

CC(=O)Oc1c[nH]c2cc(Br)ccc12 + chlorine, ClCl -> Clc1c[nH]c2cc(Br)ccc12 + CC(=O)OCl
Broken: C-O in CC(=O)Oc1c[nH]c2cc(Br)ccc12 105.0, Cl-Cl in chlorine, ClCl 57.8
Formed: C-Cl in Clc1c[nH]c2cc(Br)ccc12 101.9, O-Cl in CC(=O)OCl 47.0
ΔH = 162.8 - 148.9 = 13.9 kcal/mol

C=CC(CC#N)OC(=O)CC(C)=O + hydrogen chloride, Cl -> C=CC(OC(=O)CC(C)=O)C(Cl)C#N + hydrogen, [H][H]
Broken: C-H in C=CC(CC#N)OC(=O)CC(C)=O 95.2, Cl-H in hydrogen chloride, Cl 103.0
Formed: C-Cl in C=CC(OC(=O)CC(C)=O)C(Cl)C#N 72.3, H-H in hydrogen, [H][H] 104.1
ΔH = 198.2 - 176.4 = 21.8 kcal/mol